Computed positions (Å), a molecule relaxed and distorted. Atoms in the order of the SMILES, hydrogens last

## O=[N+]([O-])C1=C[C@H]1S

Relaxed:
Positions:
O1 0.843 -2.085 -0.568
N2 -0.262 -1.577 -0.698
O3 -1.279 -2.137 -1.075
C4 -0.363 -0.191 -0.364
C5 -1.123 0.824 -0.139
C6 0.379 0.990 0.095
S7 0.984 1.111 1.786
H8 -2.083 1.298 -0.065
H9 0.951 1.571 -0.619
H10 1.952 0.199 1.649

465 meV higher:
Positions:
O1 0.844 -2.109 -0.556
N2 -0.249 -1.619 -0.684
O3 -1.293 -2.209 -1.119
C4 -0.347 -0.179 -0.277
C5 -1.149 0.754 -0.197
C6 0.388 0.975 0.098
S7 0.966 1.099 1.786
H8 -2.094 1.327 -0.111
H9 0.964 1.511 -0.572
H10 1.882 0.168 1.632